Relaxed molecules: calculated positions (Å); atoms in the order of the SMILES, hydrogens last

C#CC(=O)/C(=C\C=C)C(N)=O

{"atoms": ["C", "C", "C", "O", "C", "C", "C", "C", "C", "N", "O", "H", "H", "H", "H", "H", "H", "H"],
 "positions": [[2.77, -1.35, -0.75], [1.71, -1.31, -0.18], [0.42, -1.37, 0.49], [0.21, -2.3, 1.26], [-0.6, -0.35, 0.15], [-0.32, 0.94, -0.14], [0.94, 1.64, -0.14], [1.0, 2.94, -0.46], [-2.08, -0.7, 0.15], [-2.42, -1.89, 0.7], [-2.89, 0.06, -0.34], [3.71, -1.37, -1.24], [-1.2, 1.54, -0.37], [1.85, 1.11, 0.13], [1.93, 3.48, -0.46], [0.1, 3.48, -0.74], [-1.74, -2.43, 1.2], [-3.4, -2.11, 0.74]]}

OOC/C=C\c1ccncc1

{"atoms": ["O", "O", "C", "C", "C", "C", "C", "C", "N", "C", "C", "H", "H", "H", "H", "H", "H", "H", "H", "H"],
 "positions": [[0.32, -2.46, -2.62], [0.87, -1.17, -2.25], [-0.26, -0.3, -2.12], [0.28, 1.04, -1.73], [0.42, 1.48, -0.47], [0.11, 0.74, 0.77], [-0.4, 1.43, 1.87], [-0.7, 0.74, 3.03], [-0.52, -0.58, 3.18], [-0.02, -1.23, 2.13], [0.31, -0.63, 0.92], [0.73, -2.57, -3.49], [-0.94, -0.7, -1.38], [-0.77, -0.24, -3.08], [0.57, 1.7, -2.53], [0.76, 2.49, -0.32], [-0.56, 2.5, 1.82], [-1.1, 1.26, 3.89], [0.14, -2.3, 2.26], [0.75, -1.22, 0.12]]}

CC(C)CC(=O)OCOC(F)(F)F

{"atoms": ["C", "C", "C", "C", "C", "O", "O", "C", "O", "C", "F", "F", "F", "H", "H", "H", "H", "H", "H", "H", "H", "H", "H", "H"],
 "positions": [[2.61, -0.61, -1.48], [1.35, -0.41, -0.65], [1.1, -1.61, 0.26], [1.48, 0.88, 0.16], [0.26, 1.14, 0.99], [0.18, 1.11, 2.19], [-0.82, 1.41, 0.18], [-2.05, 1.52, 0.84], [-2.62, 0.25, 1.08], [-3.17, -0.39, 0.03], [-2.25, -0.8, -0.85], [-4.04, 0.37, -0.63], [-3.8, -1.45, 0.49], [2.54, -1.51, -2.09], [3.48, -0.72, -0.83], [2.79, 0.24, -2.14], [0.5, -0.3, -1.32], [1.93, -1.73, 0.96], [1.01, -2.52, -0.33], [0.19, -1.49, 0.84], [2.33, 0.82, 0.84], [1.62, 1.73, -0.51], [-1.93, 1.96, 1.82], [-2.69, 2.1, 0.19]]}

S=C(NOc1ccccc1)Nc1ccncc1

{"atoms": ["S", "C", "N", "O", "C", "C", "C", "C", "C", "C", "N", "C", "C", "C", "N", "C", "C", "H", "H", "H", "H", "H", "H", "H", "H", "H", "H", "H"],
 "positions": [[-1.39, 3.37, -0.39], [-0.83, 1.84, -0.61], [-1.7, 0.92, -1.19], [-1.1, -0.21, -1.77], [-1.45, -1.4, -1.13], [-1.04, -2.55, -1.79], [-1.3, -3.78, -1.21], [-1.97, -3.86, 0.01], [-2.38, -2.7, 0.64], [-2.12, -1.45, 0.08], [0.34, 1.28, -0.25], [1.43, 1.8, 0.47], [1.43, 2.99, 1.18], [2.59, 3.34, 1.86], [3.71, 2.61, 1.9], [3.68, 1.47, 1.21], [2.59, 1.02, 0.49], [-2.33, 1.36, -1.86], [-0.53, -2.47, -2.73], [-0.99, -4.69, -1.71], [-2.18, -4.82, 0.45], [-2.9, -2.75, 1.59], [-2.43, -0.54, 0.57], [0.48, 0.35, -0.62], [0.57, 3.63, 1.2], [2.61, 4.26, 2.42], [4.59, 0.87, 1.23], [2.63, 0.08, -0.05]]}

COc1ccc([SiH2]CC(C)=O)cc1

{"atoms": ["C", "O", "C", "C", "C", "C", "Si", "C", "C", "C", "O", "C", "C", "H", "H", "H", "H", "H", "H", "H", "H", "H", "H", "H", "H", "H", "H"],
 "positions": [[-4.07, -0.76, 1.29], [-3.45, -1.06, 0.05], [-2.09, -1.02, 0.02], [-1.51, -1.31, -1.22], [-0.13, -1.29, -1.35], [0.71, -0.99, -0.26], [2.55, -0.85, -0.46], [3.03, 0.94, -0.83], [2.35, 1.85, 0.16], [1.11, 2.56, -0.32], [2.76, 1.98, 1.29], [0.1, -0.7, 0.96], [-1.29, -0.71, 1.11], [-5.14, -0.84, 1.11], [-3.78, -1.48, 2.06], [-3.82, 0.25, 1.62], [-2.15, -1.55, -2.05], [0.3, -1.53, -2.31], [2.99, -1.69, -1.6], [3.22, -1.27, 0.78], [4.11, 1.03, -0.71], [2.75, 1.19, -1.85], [1.38, 3.26, -1.12], [0.65, 3.1, 0.5], [0.41, 1.84, -0.74], [0.71, -0.46, 1.82], [-1.72, -0.49, 2.08]]}

CN(CS(C)(=O)=O)C(=O)Cc1ccc(N)cc1

{"atoms": ["C", "N", "C", "S", "C", "O", "O", "C", "O", "C", "C", "C", "C", "C", "N", "C", "C", "H", "H", "H", "H", "H", "H", "H", "H", "H", "H", "H", "H", "H", "H", "H", "H"],
 "positions": [[0.98, -2.23, 0.83], [0.88, -1.88, -0.59], [0.22, -2.81, -1.47], [-1.57, -2.68, -1.42], [-1.88, -1.01, -1.9], [-1.98, -2.84, -0.06], [-2.07, -3.56, -2.43], [1.4, -0.75, -1.14], [1.26, -0.48, -2.32], [2.12, 0.21, -0.2], [1.13, 1.16, 0.44], [0.24, 1.89, -0.35], [-0.66, 2.77, 0.22], [-0.7, 2.95, 1.6], [-1.65, 3.8, 2.18], [0.18, 2.22, 2.4], [1.08, 1.34, 1.82], [1.98, -2.59, 1.07], [0.75, -1.37, 1.45], [0.25, -3.0, 1.04], [0.54, -2.62, -2.5], [0.42, -3.84, -1.19], [-1.44, -0.83, -2.88], [-1.47, -0.34, -1.15], [-2.97, -0.92, -1.93], [2.67, -0.32, 0.57], [2.82, 0.75, -0.82], [0.27, 1.77, -1.43], [-1.34, 3.33, -0.41], [-1.99, 4.52, 1.57], [-1.39, 4.17, 3.08], [0.16, 2.34, 3.47], [1.76, 0.79, 2.45]]}

C=C[C@H]1C[C@@H]1C#N

{"atoms": ["C", "C", "C", "C", "C", "C", "N", "H", "H", "H", "H", "H", "H", "H"],
 "positions": [[0.5, 1.76, 1.37], [0.03, 0.51, 1.37], [-0.56, -0.17, 0.21], [-0.3, 0.27, -1.19], [0.35, -1.0, -0.69], [-0.13, -2.26, -1.18], [-0.53, -3.28, -1.57], [0.46, 2.38, 0.48], [0.94, 2.19, 2.26], [0.08, -0.07, 2.29], [-1.53, -0.63, 0.38], [0.37, 1.11, -1.35], [-1.09, 0.16, -1.92], [1.4, -0.96, -0.46]]}

C/N=C(/Cc1ccc(N)cc1)OC

{"atoms": ["C", "N", "C", "C", "C", "C", "C", "C", "N", "C", "C", "O", "C", "H", "H", "H", "H", "H", "H", "H", "H", "H", "H", "H", "H", "H", "H"],
 "positions": [[-1.47, -2.74, -2.48], [-0.29, -1.94, -2.21], [-0.48, -0.74, -1.85], [0.69, 0.14, -1.5], [0.83, 0.35, -0.01], [1.15, 1.6, 0.52], [1.3, 1.79, 1.88], [1.15, 0.72, 2.77], [1.24, 0.91, 4.15], [0.83, -0.53, 2.24], [0.67, -0.71, 0.88], [-1.74, -0.26, -1.72], [-1.94, 1.13, -1.47], [-1.16, -3.73, -2.8], [-2.09, -2.29, -3.26], [-2.1, -2.83, -1.59], [0.61, 1.11, -2.0], [1.57, -0.36, -1.9], [1.27, 2.45, -0.15], [1.54, 2.77, 2.27], [1.82, 1.69, 4.42], [1.49, 0.08, 4.66], [0.7, -1.37, 2.92], [0.43, -1.69, 0.49], [-3.01, 1.26, -1.37], [-1.58, 1.73, -2.31], [-1.44, 1.45, -0.55]]}